Distorted molecules, calculated forces (hartree/bohr, ±0.00018) and positions (bohr). Atoms in the order of the SMILES, hydrogens last

O=N[C@H](COc1ccccc1)Oc1ccccc1

Energy above the relaxed shape: 0.0237 hartree

Forces:
O1 -0.0006 0.0091 -0.0106
N2 0.0216 -0.0285 0.0005
C3 -0.0184 0.0216 0.0051
C4 0.0118 0.0041 -0.0083
O5 0.0083 -0.0060 -0.0024
C6 -0.0393 0.0155 0.0040
C7 -0.0042 -0.0097 0.0059
C8 0.0484 -0.0379 -0.0137
C9 -0.0478 -0.0150 0.0026
C10 0.0506 0.0179 0.0037
C11 0.0134 -0.0276 -0.0056
O12 -0.0360 -0.0234 0.0231
C13 0.0566 0.0321 -0.0372
C14 -0.0415 0.0014 0.0583
C15 0.0117 -0.0145 -0.0501
C16 0.0036 0.0015 0.0022
C17 0.0080 0.0358 0.0503
C18 -0.0021 -0.0199 -0.0178
H19 -0.0024 -0.0009 -0.0043
H20 -0.0040 -0.0001 0.0026
H21 -0.0012 -0.0015 0.0016
H22 0.0151 0.0062 -0.0005
H23 -0.0315 0.0349 0.0043
H24 0.0082 0.0197 0.0013
H25 -0.0186 -0.0051 -0.0013
H26 -0.0020 0.0056 0.0012
H27 0.0078 -0.0019 -0.0093
H28 -0.0022 0.0041 0.0134
H29 0.0046 0.0046 -0.0004
H30 -0.0122 -0.0264 -0.0286
H31 -0.0057 0.0042 0.0102

Positions:
O1 3.335 -5.896 -0.450
N2 3.059 -4.224 -2.007
C3 1.259 -2.329 -1.269
C4 2.599 0.189 -1.267
O5 0.769 2.127 -1.229
C6 1.729 4.514 -1.143
C7 -0.161 6.423 -1.017
C8 0.499 8.945 -0.760
C9 3.116 9.627 -0.833
C10 4.827 7.726 -1.019
C11 4.209 5.206 -1.109
O12 0.242 -2.623 1.081
C13 -1.867 -4.341 1.415
C14 -3.009 -4.196 3.667
C15 -5.109 -5.748 4.217
C16 -5.907 -7.446 2.303
C17 -4.636 -7.581 -0.045
C18 -2.596 -5.968 -0.473
H19 -0.166 -2.304 -2.757
H20 3.807 0.334 -2.955
H21 3.820 0.309 0.394
H22 -2.155 5.794 -1.016
H23 -0.918 10.257 -0.721
H24 3.631 11.541 -0.739
H25 6.874 8.226 -1.016
H26 5.686 3.783 -1.233
H27 -2.511 -2.833 5.127
H28 -6.143 -5.682 5.933
H29 -7.499 -8.710 2.644
H30 -5.166 -8.881 -1.388
H31 -1.540 -6.169 -2.248

COc1ccc(/C=C\CC2CC2)cc1

Energy above the relaxed shape: 0.0972 hartree

Forces:
C1 0.0697 -0.0969 0.0658
O2 -0.0482 0.0491 -0.0212
C3 0.0036 0.0062 -0.0344
C4 -0.0078 0.0165 0.0071
C5 0.0570 -0.0480 0.0132
C6 -0.0353 -0.0413 0.0394
C7 0.0577 0.0501 -0.0498
C8 -0.1043 -0.0299 0.0004
C9 0.0445 0.0663 0.1311
C10 -0.0083 -0.0958 -0.0901
C11 0.0142 0.0853 0.0060
C12 -0.0395 -0.0192 -0.0072
C13 0.0839 0.0080 -0.0001
C14 -0.0830 0.0021 -0.0008
H15 -0.0280 -0.0010 -0.0144
H16 -0.0143 0.0241 0.0190
H17 0.0121 0.0168 -0.0413
H18 -0.0093 -0.0028 -0.0005
H19 -0.0136 0.0400 -0.0137
H20 -0.0286 -0.0176 0.0159
H21 0.0516 0.0016 0.0080
H22 0.0009 -0.0052 -0.0168
H23 0.0001 -0.0255 -0.0151
H24 -0.0085 0.0263 0.0066
H25 0.0002 -0.0208 -0.0026
H26 0.0098 -0.0178 -0.0210
H27 -0.0024 0.0205 0.0091
H28 0.0131 -0.0029 0.0072
H29 0.0042 0.0137 0.0000
H30 0.0084 -0.0019 0.0003

Positions:
C1 7.391 -3.673 5.978
O2 6.675 -1.469 5.098
C3 4.171 -1.470 4.329
C4 3.299 0.805 3.266
C5 0.839 1.126 2.275
C6 -0.658 -1.004 1.945
C7 -3.292 -0.908 1.022
C8 -3.800 0.520 -1.045
C9 -2.425 2.049 -2.921
C10 -3.191 1.877 -5.392
C11 -2.680 3.696 -7.340
C12 -5.307 3.276 -6.564
C13 0.007 -3.329 3.086
C14 2.726 -3.619 4.021
H15 9.390 -3.430 6.816
H16 7.683 -5.269 4.508
H17 6.292 -4.477 7.772
H18 4.649 2.372 3.355
H19 0.325 2.842 1.540
H20 -4.611 -2.090 1.836
H21 -6.037 0.446 -1.544
H22 -0.407 1.830 -2.472
H23 -2.676 4.117 -2.172
H24 -2.932 -0.147 -6.099
H25 -2.002 5.609 -6.738
H26 -2.213 3.397 -9.236
H27 -6.286 4.488 -5.315
H28 -6.660 2.394 -7.870
H29 -1.146 -5.056 2.989
H30 3.143 -5.453 4.781